Deprotonation enthalpies, calculated (isolated molecules, 298.15 K, machine-learned potential, ±2 kJ/mol)

NC(=O)c1cc(CC(=O)O)n[nH]1:

{"ion_formed": "NC(=O)c1cc(CC(=O)O)n[n-]1", "atom": "N", "deprotonation_enthalpy_kj_per_mol": 1355.0}
{"ion_formed": "NC(=O)c1cc(CC(=O)[O-])n[nH]1", "atom": "O", "deprotonation_enthalpy_kj_per_mol": 1412.5}
{"ion_formed": "[NH-]C(=O)c1cc(CC(=O)O)n[nH]1", "atom": "N", "deprotonation_enthalpy_kj_per_mol": 1417.3}
{"ion_formed": "NC(=O)c1cc([CH-]C(=O)O)n[nH]1", "atom": "C", "deprotonation_enthalpy_kj_per_mol": 1458.6}

O=C(O)CC1OC1c1ccncc1:

{"ion_formed": "O=C([O-])CC1OC1c1ccncc1", "atom": "O", "deprotonation_enthalpy_kj_per_mol": 1397.9}
{"ion_formed": "O=C(O)[CH-]C1OC1c1ccncc1", "atom": "C", "deprotonation_enthalpy_kj_per_mol": 1465.6}

NCC1CCNC1S(N)(=O)=O:

{"ion_formed": "[NH-]S(=O)(=O)C1NCCC1CN", "atom": "N", "deprotonation_enthalpy_kj_per_mol": 1423.0}
{"ion_formed": "NCC1CCN[C-]1S(N)(=O)=O", "atom": "C", "deprotonation_enthalpy_kj_per_mol": 1564.8}

CC(=O)NC1C=CC2=CC=CC21:

{"ion_formed": "CC(=O)[N-]C1C=CC2=CC=CC21", "atom": "N", "deprotonation_enthalpy_kj_per_mol": 1476.6}
{"ion_formed": "[CH2-]C(=O)NC1C=CC2=CC=CC21", "atom": "C", "deprotonation_enthalpy_kj_per_mol": 1553.6}

CCc1nccc(S(C)=O)n1:

{"ion_formed": "[CH2-]S(=O)c1ccnc(CC)n1", "atom": "C", "deprotonation_enthalpy_kj_per_mol": 1537.4}

CC(O)[Si](C)(C)C:

{"ion_formed": "CC([O-])[Si](C)(C)C", "atom": "O", "deprotonation_enthalpy_kj_per_mol": 1553.9}

CS(=O)(=O)c1cnc(C#N)cn1:

{"ion_formed": "[CH2-]S(=O)(=O)c1cnc(C#N)cn1", "atom": "C", "deprotonation_enthalpy_kj_per_mol": 1451.6}